## Vibrations, calculated (gas phase, harmonic)

### CO[C@@H]1C[C@H]1[S@](C)=O, C5H10O2S

Vibrational wavenumbers, cm⁻¹: 70, 83, 132, 168, 203, 216, 250, 308, 385, 390, 462, 507, 678, 700, 830, 889, 952, 962, 973, 995, 1040, 1065, 1098, 1109, 1138, 1173, 1188, 1223, 1246, 1281, 1332, 1404, 1453, 1468, 1470, 1494, 1500, 1516, 3011, 3043, 3074, 3125, 3143, 3149, 3149, 3159, 3183, 3246
Zero-point energy: 387 kJ/mol
Entropy at 298.15 K (vibrations below 60 cm^-1 counted as 60): 400.1 J/(mol K)
Rotational constants (GHz): 3.579, 0.990, 0.904

### FC(F)(F)O/C=C/OCOc1ccccc1, C10H9F3O3

Vibrational wavenumbers, cm⁻¹: 19, 20, 42, 68, 74, 107, 159, 194, 246, 296, 328, 354, 379, 419, 447, 484, 510, 528, 563, 615, 628, 646, 687, 703, 717, 767, 795, 814, 838, 902, 910, 942, 980, 982, 1000, 1017, 1046, 1090, 1104, 1155, 1172, 1176, 1196, 1211, 1218, 1255, 1269, 1311, 1318, 1338, 1346, 1360, 1360, 1450, 1493, 1515, 1535, 1641, 1652, 1727, 3064, 3131, 3186, 3194, 3206, 3213, 3224, 3227, 3246
Zero-point energy: 477 kJ/mol
Entropy at 298.15 K (vibrations below 60 cm^-1 counted as 60): 503.5 J/(mol K)
Rotational constants (GHz): 0.981, 0.240, 0.216

### FC(F)(F)O/C=C\OCOc1ccccc1, C10H9F3O3

Vibrational wavenumbers, cm⁻¹: 8, 11, 34, 42, 88, 96, 136, 185, 219, 268, 316, 402, 420, 428, 449, 510, 527, 538, 582, 616, 625, 639, 679, 703, 718, 768, 777, 794, 839, 870, 898, 911, 981, 1000, 1013, 1017, 1046, 1092, 1104, 1122, 1130, 1171, 1197, 1203, 1205, 1256, 1272, 1288, 1320, 1332, 1355, 1361, 1417, 1455, 1493, 1523, 1535, 1640, 1652, 1764, 3067, 3133, 3186, 3194, 3206, 3207, 3213, 3224, 3253
Zero-point energy: 477 kJ/mol
Entropy at 298.15 K (vibrations below 60 cm^-1 counted as 60): 506.4 J/(mol K)
Rotational constants (GHz): 1.142, 0.200, 0.185

### c1ccc([C@@H]2CCC[C@@H](C3CC3)O2)cc1, C14H18O

Vibrational wavenumbers, cm⁻¹: 16, 42, 78, 96, 131, 164, 244, 275, 280, 291, 314, 398, 409, 440, 491, 532, 550, 608, 627, 671, 710, 766, 770, 815, 835, 844, 860, 875, 892, 920, 922, 937, 953, 976, 989, 1005, 1007, 1019, 1049, 1050, 1069, 1070, 1075, 1084, 1107, 1133, 1139, 1165, 1173, 1195, 1202, 1219, 1223, 1236, 1251, 1295, 1311, 1323, 1338, 1352, 1370, 1374, 1381, 1391, 1407, 1445, 1476, 1477, 1487, 1488, 1505, 1519, 1534, 1634, 1656, 2986, 3032, 3034, 3038, 3056, 3081, 3087, 3093, 3141, 3149, 3164, 3171, 3180, 3190, 3202, 3208, 3227, 3242
Zero-point energy: 761 kJ/mol
Entropy at 298.15 K (vibrations below 60 cm^-1 counted as 60): 474.0 J/(mol K)
Rotational constants (GHz): 1.218, 0.338, 0.308

### C#CC[C@@H](C=O)/C=C\c1ccc(Cl)cc1, C13H11ClO

Vibrational wavenumbers, cm⁻¹: 30, 44, 52, 68, 94, 116, 122, 180, 228, 263, 304, 312, 333, 339, 389, 417, 452, 508, 548, 598, 640, 644, 653, 663, 701, 741, 768, 798, 843, 857, 882, 895, 972, 980, 998, 999, 1027, 1035, 1076, 1118, 1122, 1127, 1196, 1200, 1222, 1266, 1286, 1309, 1314, 1333, 1374, 1411, 1424, 1439, 1477, 1531, 1609, 1643, 1693, 1777, 2176, 2939, 3057, 3065, 3103, 3138, 3159, 3182, 3187, 3211, 3212, 3461
Zero-point energy: 522 kJ/mol
Entropy at 298.15 K (vibrations below 60 cm^-1 counted as 60): 511.3 J/(mol K)
Rotational constants (GHz): 0.924, 0.251, 0.230

### COC[C@@H](C)[C@](C(N)=O)(C(=O)Nc1nccnn1)C(C)(C)O, C13H21N5O4

Vibrational wavenumbers, cm⁻¹: 19, 25, 37, 74, 78, 94, 105, 119, 156, 165, 170, 185, 197, 216, 231, 238, 252, 257, 277, 284, 294, 319, 335, 341, 375, 386, 400, 422, 424, 439, 474, 501, 510, 530, 548, 581, 630, 654, 669, 700, 720, 730, 774, 812, 836, 850, 856, 875, 917, 925, 953, 959, 962, 971, 992, 999, 1015, 1032, 1038, 1052, 1077, 1111, 1124, 1136, 1149, 1151, 1174, 1179, 1190, 1204, 1215, 1221, 1238, 1239, 1288, 1329, 1351, 1355, 1372, 1406, 1410, 1423, 1429, 1438, 1464, 1470, 1482, 1489, 1496, 1500, 1504, 1510, 1511, 1513, 1522, 1529, 1530, 1578, 1598, 1601, 1711, 1763, 3004, 3010, 3044, 3046, 3048, 3056, 3074, 3094, 3120, 3129, 3131, 3137, 3140, 3149, 3170, 3180, 3214, 3461, 3475, 3563, 3678
Zero-point energy: 932 kJ/mol
Entropy at 298.15 K (vibrations below 60 cm^-1 counted as 60): 638.9 J/(mol K)
Rotational constants (GHz): 0.617, 0.167, 0.161